## Reaction energies (computed, isolated molecules, 298.15 K, ±0.02 to 0.05 eV)

reaction	heat of reaction (eV)	ΔG (eV)
CC(=O)OC1CCN(Cl)CC1 + methane, C → ethane, CC + O=COC1CCN(Cl)CC1	0.437	0.428
NCC=NCBr + methane, C → C=NCBr + ethylamine, CCN	0.397	0.330
CS(=O)(=O)c1ccc2nc(C(F)(F)F)[nH]c2c1 + nitric acid, O[N+](=O)[O-] → CS(=O)(=O)c1ccc2nc(C(F)(F)F)[nH]c2c1[N+](=O)[O-] + water, O	-0.966	-0.873
CS(=O)(=O)c1cc2ccc(C=O)cc2o1 + chlorine, ClCl → CS(=O)(=O)c1cc2ccc(C=O)c(Cl)c2o1 + hydrogen chloride, Cl	-1.090	-1.065
COc1cccc(C=CCOC(C)=O)c1 + hydrogen bromide, Br → COc1cccc(C(Br)CCOC(C)=O)c1	-0.679	-0.189
C#Cc1nccc(CN)n1 + nitric acid, O[N+](=O)[O-] → C#Cc1nc(CN)cc([N+](=O)[O-])n1 + water, O	-1.148	-1.093